# Reaction enthalpies from bond strengths (computed, isolated molecules, 298.15 K, bond dissociation enthalpies in kJ/mol, ±2 kJ/mol)

CC(=O)Nc1nccs1 + hydrogen sulfide, S → CC(=O)NS + c1cscn1: ΔH 81.0 kJ/mol
  broken: N-C in CC(=O)Nc1nccs1 471.3, S-H in hydrogen sulfide, S 380.5
  formed: N-S in CC(=O)NS 303.6, C-H in c1cscn1 467.2

ClCCCCc1ccccc1 + hydrogen bromide, Br → ClCCC(Br)Cc1ccccc1 + hydrogen, [H][H]: ΔH 43.2 kJ/mol
  broken: C-H in ClCCCCc1ccccc1 415.5, Br-H in hydrogen bromide, Br 364.7
  formed: C-Br in ClCCC(Br)Cc1ccccc1 301.6, H-H in hydrogen, [H][H] 435.4

CC(=O)OC(C)CBr + hydrogen peroxide, OO → CC(=O)OC(CO)CBr + water, O: ΔH -252.2 kJ/mol
  broken: C-H in CC(=O)OC(C)CBr 432.3, O-O in hydrogen peroxide, OO 209.5
  formed: C-O in CC(=O)OC(CO)CBr 397.6, H-O in water, O 496.4

NCC=CO + hydrogen fluoride, F → NCF + vinyl alcohol, C=CO: ΔH 35.8 kJ/mol
  broken: C-C in NCC=CO 414.0, F-H in hydrogen fluoride, F 570.3
  formed: C-F in NCF 475.2, C-H in vinyl alcohol, C=CO 473.3

COCN(C)C=COC(F)(F)F + methane, C → COCN(C)C + C=COC(F)(F)F: ΔH 36.0 kJ/mol
  broken: N-C in COCN(C)C=COC(F)(F)F 413.0, C-H in methane, C 438.0
  formed: N-C in COCN(C)C 334.0, C-H in C=COC(F)(F)F 481.0